**Reaction thermochemistry, calculated (isolated molecules, 298.15 K, ±2 to 4 kJ/mol)**

reaction	heat of reaction (kJ/mol)
O=CN(CO)CC(F)F + OO = O=C(O)N(CO)CC(F)F + O	-344
O=CN(CO)CC(F)F + C = CC(F)F + CN(C=O)CO	8
O=CN(CO)CC(F)F + O = O=CO + OCNCC(F)F	30
O=CN(CO)CC(F)F = O=CN(C=O)CC(F)F + [H][H]	40
O=CN(CO)CC1CCC1 + [H][H] = CCC(C)CN(C=O)CO	-147
O=CN(CO)CC1CCC1 + OO = O=C(O)N(CO)CC1CCC1 + O	-344
O=CN(CO)CC1CCC1 + ClCl = O=CN(CO)CC1(Cl)CCC1 + Cl	-143
O=CN(CO)CC1CCC1 + ClCl = O=CN(CO)CC1CC(Cl)C1 + Cl	-133
O=CN(CO)CCc1ccccc1 + ClCl = O=CN(CO)CCc1ccc(Cl)cc1 + Cl	-123
O=CN(CO)CCc1ccccc1 + ClCl = O=CN(CO)C(Cl)Cc1ccccc1 + Cl	-120
O=CN(CO)CCc1ccccc1 + C = CCN(C=O)CO + Cc1ccccc1	19
O=CN(CO)CCc1ccccc1 + ClCl = O=CN(CO)CCc1cccc(Cl)c1 + Cl	-120
O=CN(CO)CF + OO = O=C(O)N(CO)CF + O	-346
O=CN(CO)CF + O = O=CO + OCNCF	12
O=CN(CO)CF + ClCl = O=CN(CO)C(F)Cl + Cl	-117
O=CN(CO)CF = O=CN(C=O)CF + [H][H]	49
O=CN(CO)COC(F)(F)F + ClCl = O=CN(COC(F)(F)F)C(O)Cl + Cl	-126
O=CN(CO)COC(F)(F)F + O = O=CO + OCNCOC(F)(F)F	12
O=CN(CO)COC(F)(F)F = O=CN(C=O)COC(F)(F)F + [H][H]	46
O=CN(CO)COC(F)(F)F + ClCl = O=CN(CO)C(Cl)OC(F)(F)F + Cl	-109
O=CN(CO)Cc1ccco1 + ClCl = O=CN(CO)Cc1ccc(Cl)o1 + Cl	-110
O=CN(CO)Cc1ccco1 + ClCl = O=CN(Cc1ccco1)C(O)Cl + Cl	-133
O=CN(CO)Cc1ccco1 + OO = O=C(O)N(CO)Cc1ccco1 + O	-342
O=CN(CO)Cc1ccco1 + ClCl = O=CN(CO)Cc1occc1Cl + Cl	-107
O=CN(COc1ccccc1)CC1CC1 + C = CC1CC1 + CN(C=O)COc1ccccc1	19
O=CN(COc1ccccc1)CC1CC1 + ClCl = O=CN(COc1ccccc1)CC1(Cl)CC1 + Cl	-126
O=CN(COc1ccccc1)CC1CC1 + O[N+](=O)[O-] = O=CN(COc1cccc([N+](=O)[O-])c1)CC1CC1 + O	-125
O=CN(COc1ccccc1)CC1CC1 + O = O=CO + c1ccc(OCNCC2CC2)cc1	28
O=CN(COc1ccccc1)COC(F)(F)F + ClCl = O=CN(COc1ccccc1)C(Cl)OC(F)(F)F + Cl	-101
O=CN(COc1ccccc1)COC(F)(F)F + ClCl = O=CN(COc1cccc(Cl)c1)COC(F)(F)F + Cl	-121
O=CN(COc1ccccc1)COC(F)(F)F + O[N+](=O)[O-] = O=CN(COc1cccc([N+](=O)[O-])c1)COC(F)(F)F + O	-121
O=CN(COc1ccccc1)COC(F)(F)F + O = FC(F)(F)OCNCOc1ccccc1 + O=CO	22